## Calculated geometry of C=CCCC=C=Cc1ccc([N+](=O)[O-])cc1, C13H13NO2 (gas phase, Å, at the energy minimum)

29
C13H13NO2
O -1.873 1.841 -4.390
C -0.507 0.829 -0.669
H 2.207 -1.689 1.835
C -0.986 1.127 -1.933
C 0.456 3.033 -0.504
C 0.224 -2.954 0.409
H -0.691 -0.147 -0.239
H -0.465 -0.975 3.221
H -0.198 -3.497 2.423
H 1.739 -2.269 3.428
C 0.663 -3.206 1.817
C -0.018 3.347 -1.770
H 1.017 3.771 0.053
C -0.733 2.386 -2.464
H 0.156 4.312 -2.218
H -1.549 0.410 -2.509
N -1.242 2.707 -3.800
H 1.004 -2.682 -0.296
C -1.036 -3.031 -0.017
C 0.414 -0.826 2.599
C 0.220 1.777 0.061
C 1.354 -1.990 2.446
C 0.578 0.333 2.020
O -1.006 3.821 -4.245
C 0.743 1.481 1.402
H 1.298 2.270 1.897
H 1.365 -4.043 1.833
H -1.840 -3.292 0.659
H -1.295 -2.844 -1.049

Rotational constants (GHz): 1.029, 0.240, 0.200